Enthalpies of isomers, computed (isolated molecules, 298.15 K):

**C9H15BrO (±2 kJ/mol)**

| isomer | ΔH relative to the lowest isomer listed (kJ/mol) |
| --- | --- |
| C=C[C@H](COC)C[C@H](Br)C=C | 95.3 |
| CC(=O)C[C@H](Br)CCC1CC1 | 0.0 |

**C14H16O (±3 kJ/mol)**

| isomer | ΔH relative to the lowest isomer listed (kJ/mol) |
| --- | --- |
| Cc1cccc(CCCc2ccoc2)c1 | 69.6 |
| OCCCCc1cccc2ccccc12 | 3.6 |
| CCOc1ccc2ccc(C)c(C)c2c1 | 0.0 |

**C11H8FN3O2 (±3 kJ/mol)**

| isomer | ΔH relative to the lowest isomer listed (kJ/mol) |
| --- | --- |
| O=[N+]([O-])c1cc(Cc2ccccc2F)ncn1 | 27.2 |
| O=[N+]([O-])c1ccc(-c2nccc(CF)n2)cc1 | 0.0 |

**C9H12O (±0.8 kJ/mol)**

| isomer | ΔH relative to the lowest isomer listed (kJ/mol) |
| --- | --- |
| C=C/C=C\[C@H](C=O)CC=C | 5.0 |
| C=C/C=C/[C@H](C=O)CC=C | 0.0 |

**C14H24F3N3O3 (±4 kJ/mol)**

| isomer | ΔH relative to the lowest isomer listed (kJ/mol) |
| --- | --- |
| CCO[C@H]1N[C@H](N)[C@H](O[C@H]2CC[C@H](C(C)=O)C2)CN1C(F)(F)F | 9.3 |
| C[C@H]1C[C@@H]2CC[C@](CN[C@H]3NCCCO3)(OC(F)(F)F)N[C@@H]2O1 | 0.0 |

**C8H13N5O (±1 kJ/mol)**

| isomer | ΔH relative to the lowest isomer listed (kJ/mol) |
| --- | --- |
| N/C=C/[C@H]1NCc2[nH]nnc2[C@@H]1CO | 13.3 |
| N/C=C/[C@H]1NCc2[nH]nnc2[C@H]1CO | 13.0 |
| N/C=C\[C@H]1NCc2[nH]nnc2[C@H]1CO | 6.2 |
| N/C=C\[C@H]1NCc2[nH]nnc2[C@@H]1CO | 0.0 |

**C8H13NO3 (±0.9 kJ/mol)**

| isomer | ΔH relative to the lowest isomer listed (kJ/mol) |
| --- | --- |
| COC(=O)CN(C)/C=C\C(C)=O | 16.8 |
| COC(=O)CN(C)/C=C/C(C)=O | 0.0 |

**C16H20N4 (±4 kJ/mol)**

| isomer | ΔH relative to the lowest isomer listed (kJ/mol) |
| --- | --- |
| c1cc(CN[C@]23CC[C@H]2CCCN3)c2nnccc2c1 | 89.1 |
| C[C@H]1CCCC[C@@H](/N=N/c2ccccc2)c2[nH]ncc21 | 69.9 |
| CC(C)(C)[C@H](N)c1ccnc(/N=N/c2ccccc2)c1 | 27.8 |
| C[C@H]([C@@H]1CCc2ccccc2C1)N(N)c1cnccn1 | 0.0 |